Bonds broken and formed, calculated (gas phase, 298.15 K, bond dissociation enthalpies in kJ/mol, machine-learned potential, ±2 kJ/mol)

COC(=O)C(O)(Cc1ccco1)OC + [H][H] -> c1ccoc1 + COC(=O)C(C)(O)OC
Broken: C-C in COC(=O)C(O)(Cc1ccco1)OC 476, H-H in [H][H] 435
Formed: C-H in c1ccoc1 502, C-H in COC(=O)C(C)(O)OC 434
ΔH = 911 - 936 = -25 kJ/mol